Computed bond lengths and angles of C=CC/C=C\P (gas phase, atoms numbered as in the SMILES, hydrogens last)

{"bond": "C1=C2", "length_angstrom": 1.332}
{"bond": "C2-C3", "length_angstrom": 1.506}
{"bond": "C3-C4", "length_angstrom": 1.497}
{"bond": "C4=C5", "length_angstrom": 1.337}
{"bond": "C5-P6", "length_angstrom": 1.821}

{"angle": "C1-C2-C3", "value_degrees": 125.3}
{"angle": "C2-C3-C4", "value_degrees": 114.4}
{"angle": "C3-C4-C5", "value_degrees": 124.6}
{"angle": "C4-C5-P6", "value_degrees": 124.6}